Distorted molecules, computed positions (Å) and forces (eV/Å, ±0.009). Atoms in the order of the SMILES, hydrogens last

C=CO[C@@H](C=O)/C=C/C(F)F:

Energy above the relaxed shape: 8.155 eV

C1: at (0.003, -0.726, -3.179); force (11.545, -8.617, -1.031)
C2: at (0.853, -1.029, -2.179); force (-0.012, -0.945, 3.626)
O3: at (0.665, -0.472, -0.813); force (4.763, -5.375, -1.673)
C4: at (-0.370, 0.216, -0.418); force (-1.700, 4.104, -4.110)
C5: at (-1.811, -0.547, -0.703); force (12.178, -1.637, 4.541)
O6: at (-2.650, 0.066, -1.026); force (-10.850, 5.744, -4.089)
C7: at (-0.201, 0.831, 0.935); force (-0.234, -3.722, -7.755)
C8: at (0.625, 0.540, 1.780); force (9.289, -6.676, 0.381)
C9: at (0.780, 1.069, 3.040); force (-13.331, -8.286, 1.256)
F10: at (0.809, -0.140, 4.140); force (0.110, 2.301, -2.618)
F11: at (-0.423, 1.694, 3.401); force (1.639, -0.183, -0.290)
H12: at (0.505, -1.158, -4.077); force (-1.587, 0.585, 0.190)
H13: at (-0.666, -0.143, -3.088); force (-8.740, 7.557, 0.554)
H14: at (1.700, -1.936, -2.069); force (-2.387, 3.110, -0.680)
H15: at (-0.256, 1.107, -1.318); force (-1.660, -0.954, 2.523)
H16: at (-1.609, -1.504, -0.387); force (-0.723, -3.465, 0.302)
H17: at (-0.932, 1.352, 1.103); force (-7.514, 6.162, 2.027)
H18: at (1.450, -0.351, 1.308); force (-1.985, 2.819, 2.004)
H19: at (1.448, 1.512, 3.375); force (11.200, 7.477, 4.841)

Bond to hydrogen, length, relaxed length, force on H away from its neighbour:
C1–H12 1.116 1.077 -1.093
C1–H13 0.892 1.078 11.550
C2–H14 1.246 1.079 -3.947
C4–H15 1.272 1.093 -2.603
C5–H16 1.028 1.104 3.177
C7–H17 0.913 1.082 9.903
C8–H18 1.303 1.082 -3.911
C9–H19 0.869 1.090 14.292

O=C(C[SiH3])NCc1cccs1:

Energy above the relaxed shape: 3.253 eV

O1: at (-0.864, 2.070, 0.292); force (-0.093, -0.079, 0.000)
C2: at (-1.473, 1.014, 0.277); force (0.049, 0.170, 0.094)
C3: at (-2.198, 0.483, 1.482); force (-0.001, -0.007, 0.002)
Si4: at (-0.980, -0.390, 2.625); force (-0.007, 0.026, 0.018)
N5: at (-1.512, 0.214, -0.830); force (0.038, -0.085, -0.105)
C6: at (-0.565, 0.444, -1.911); force (0.199, 0.330, 0.308)
C7: at (0.802, -0.082, -1.596); force (-6.179, -4.352, -4.626)
C8: at (1.825, 0.235, -1.001); force (-0.611, 16.637, 6.286)
C9: at (2.929, -0.295, -0.686); force (5.882, -5.197, 0.719)
C10: at (2.774, -1.535, -1.235); force (0.757, -1.924, -0.393)
S11: at (1.255, -1.690, -2.008); force (-0.076, -2.211, -0.872)
H12: at (-2.635, 1.325, 2.017); force (0.009, -0.011, -0.011)
H13: at (-2.995, -0.209, 1.206); force (-0.007, 0.000, -0.001)
H14: at (-0.335, -1.495, 1.886); force (0.002, -0.007, -0.006)
H15: at (0.044, 0.559, 3.091); force (0.001, -0.007, -0.001)
H16: at (-1.712, -0.943, 3.781); force (0.001, -0.002, -0.009)
H17: at (-1.848, -0.726, -0.705); force (0.008, 0.000, -0.006)
H18: at (-0.962, -0.011, -2.816); force (0.113, -0.047, 0.030)
H19: at (-0.510, 1.519, -2.063); force (0.022, 0.028, 0.013)
H20: at (1.694, 1.547, -0.518); force (0.350, -3.418, -1.288)
H21: at (3.820, 0.012, -0.157); force (-0.413, 0.358, -0.059)
H22: at (3.473, -2.353, -1.242); force (-0.045, -0.201, -0.093)

Bond to hydrogen, length, relaxed length, force on H away from its neighbour:
C3–H12 1.089 1.089 -0.018
C3–H13 1.091 1.091 0.005
Si4–H14 1.478 1.478 0.009
Si4–H15 1.472 1.472 -0.004
Si4–H16 1.476 1.476 -0.007
N5–H17 1.006 1.006 -0.003
C6–H18 1.088 1.088 -0.047
C6–H19 1.087 1.087 0.027
C8–H20 1.404 1.080 -3.669
C9–H21 1.081 1.081 -0.268
C10–H22 1.076 1.076 0.124

COCCC(=O)N=[N+]=[N-]:

Energy above the relaxed shape: 6.251 eV

C1: at (0.335, 0.173, 2.411); force (11.075, 8.287, 9.394)
O2: at (0.461, 0.555, 1.194); force (12.536, -1.559, 2.312)
C3: at (-0.625, 0.585, 0.759); force (-16.603, 5.609, -8.786)
C4: at (-0.592, 0.802, -0.732); force (0.939, -4.231, -3.022)
C5: at (-0.075, -0.549, -1.421); force (-2.077, -3.246, -0.694)
O6: at (-0.617, -1.659, -1.169); force (1.936, 2.846, -0.447)
N7: at (0.853, -0.361, -2.564); force (-0.524, -2.251, 0.160)
N8: at (1.106, -1.605, -3.108); force (-2.191, 7.515, 3.952)
N9: at (1.461, -2.582, -3.391); force (1.526, -4.797, -1.968)
H10: at (0.131, 1.008, 3.318); force (-0.703, -1.097, -2.831)
H11: at (1.538, 0.128, 3.004); force (-3.152, -0.984, -2.178)
H12: at (-0.207, -0.535, 2.606); force (-5.504, -8.012, 1.749)
H13: at (-1.054, 1.712, 0.998); force (-0.500, -2.223, 0.384)
H14: at (-1.525, -0.195, 0.862); force (2.331, 0.985, 0.766)
H15: at (0.176, 1.335, -1.179); force (1.213, 2.657, 0.232)
H16: at (-1.481, 0.895, -1.367); force (-0.302, 0.502, 0.979)

Bond to hydrogen, length, relaxed length, force on H away from its neighbour:
C1–H10 1.250 1.094 -2.673
C1–H11 1.342 1.086 -3.755
C1–H12 0.913 1.094 9.857
C3–H13 1.229 1.096 -1.789
C3–H14 1.195 1.095 -2.332
C4–H15 1.036 1.088 2.166
C4–H16 1.096 1.091 -0.280